## Conformers, calculated (isolated molecules, atoms numbered as in the SMILES, hydrogens last, ±0.4 kJ/mol)

### C#Cc1cnc(NC(C)=O)nc1

conformer: shape, energy above the lowest (kJ/mol)
1: N5-C6-N7-C8 -179°; C6-N7-C8-C9 -1°, 0.00
2: N5-C6-N7-C8 169°; C6-N7-C8-C9 178°, 15.94

### C#Cc1ncc(C(=O)O)cn1

1: C5-C6-C7-O8 180°; C6-C7-O9-H14 -180°, 0.00
2: C5-C6-C7-O8 162°; C6-C7-O9-H14 -6°, 29.06

### C=Cc1cnc(C2CC2)nc1

1: C1-C2-C3-C4 166°; N5-C6-C7-C8 -147°, 0.00
2: C1-C2-C3-C4 163°; N5-C6-C7-C8 -127°, 20.84

### C=Cc1cnc(CN)nc1

1: C1-C2-C3-C4 4°; N5-C6-C7-N8 -165°; C6-C7-N8-H17 -49°, 0.00
2: C1-C2-C3-C4 15°; N5-C6-C7-N8 -31°; C6-C7-N8-H17 49°, 0.10
3: C1-C2-C3-C4 -170°; N5-C6-C7-N8 -150°; C6-C7-N8-H17 -48°, 3.00